Enthalpies of homolysis, calculated (gas phase, 298.15 K, ±1.9 kJ/mol):

CC(=O)CC(=O)CN

bond	radicals formed	enthalpy of homolysis (kJ/mol)
C-H	CC(=O)CC(=O)[CH]N + hydrogen atom ([H])	316
C-C	[CH2]C(C)=O + NC[C]=O	323
C-C	acetyl radical (C[C]=O) + [CH2]C(=O)CN	324
C-C	CC(=O)C[C]=O + [CH2]N	328
C-N	[CH2]C(=O)CC(C)=O + amino radical ([NH2])	338
C-C	methyl radical ([CH3]) + NCC(=O)C[C]=O	358
C-H	CC(=O)[CH]C(=O)CN + hydrogen atom ([H])	388
C-H	[CH2]C(=O)CC(=O)CN + hydrogen atom ([H])	403
N-H	CC(=O)CC(=O)C[NH] + hydrogen atom ([H])	422

CN(C)C=C=O

bond	radicals formed	enthalpy of homolysis (kJ/mol)
C-N	methyl radical ([CH3]) + C[N]C=C=O	262
C-N	C[N]C + [CH]=C=O	321
C-H	CN(C)[C]=C=O + hydrogen atom ([H])	342
C-H	[CH2]N(C)C=C=O + hydrogen atom ([H])	389

C=CC(=C)Cl

bond	radicals formed	enthalpy of homolysis (kJ/mol)
C-Cl	C=[C]C=C + chlorine atom ([Cl])	361
C-H	C=[C]C(=C)Cl + hydrogen atom ([H])	437
C-H	[CH]=CC(=C)Cl + hydrogen atom ([H])	471
C-H	[CH]=C(Cl)C=C + hydrogen atom ([H])	472
C-C	vinyl radical ([CH]=C) + C=[C]Cl	477

OB(O)C1CC=CCC1

bond	radicals formed	enthalpy of homolysis (kJ/mol)
C-H	OB(O)C1[CH]C=CCC1 + hydrogen atom ([H])	345
C-H	OB(O)C1C[CH]C=CC1 + hydrogen atom ([H])	352
C-H	OB(O)[C]1CC=CCC1 + hydrogen atom ([H])	381
C-H	OB(O)C1[CH]CC=CC1 + hydrogen atom ([H])	406
C-B	O[B]O + [CH]1CC=CCC1	420
C-H	OB(O)C1C[C]=CCC1 + hydrogen atom ([H])	456
C-H	OB(O)C1CC=[C]CC1 + hydrogen atom ([H])	456
O-H	[O]B(O)C1CC=CCC1 + hydrogen atom ([H])	475
B-O	hydroxyl radical ([OH]) + O[B]C1CC=CCC1	625

C#Cc1coc(C)n1

bond	radicals formed	enthalpy of homolysis (kJ/mol)
C-H	C#Cc1coc([CH2])n1 + hydrogen atom ([H])	381
C-C	C#Cc1co[c]n1 + methyl radical ([CH3])	478
C-H	C#Cc1[c]oc(C)n1 + hydrogen atom ([H])	510
C-H	[C]#Cc1coc(C)n1 + hydrogen atom ([H])	544
C-C	[C]#C + Cc1n[c]co1	606

CC(C)COCO

bond	radicals formed	enthalpy of homolysis (kJ/mol)
C-O	[CH2]C(C)C + [O]CO	357
C-C	isopropyl radical (C[CH]C) + [CH2]OCO	361
C-O	CC(C)C[O] + [CH2]O	373
C-C	methyl radical ([CH3]) + C[CH]COCO	374
C-H	CC(C)CO[CH]O + hydrogen atom ([H])	402
C-H	CC(C)[CH]OCO + hydrogen atom ([H])	405
C-O	[CH2]OCC(C)C + hydroxyl radical ([OH])	408
C-H	C[C](C)COCO + hydrogen atom ([H])	409
C-H	[CH2]C(C)COCO + hydrogen atom ([H])	426
O-H	CC(C)COC[O] + hydrogen atom ([H])	439

CC(=N)OCCC(=O)O

bond	radicals formed	enthalpy of homolysis (kJ/mol)
C-O	CC(=N)[O] + [CH2]CC(=O)O	336
C-C	[CH2]OC(C)=N + [CH2]C(=O)O	359
C-C	[CH2]COC(C)=N + O=[C]O	392
C-C	methyl radical ([CH3]) + N=[C]OCCC(=O)O	401
C-H	CC(=N)OC[CH]C(=O)O + hydrogen atom ([H])	402
C-H	[CH2]C(=N)OCCC(=O)O + hydrogen atom ([H])	405
C-H	CC(=N)O[CH]CC(=O)O + hydrogen atom ([H])	413
C-O	C[C]=N + [O]CCC(=O)O	413
N-H	CC(=[N])OCCC(=O)O + hydrogen atom ([H])	413
O-H	CC(=N)OCCC([O])=O + hydrogen atom ([H])	460
C-O	CC(=N)OCC[C]=O + hydroxyl radical ([OH])	460

[N-]=[N+]=CC(=O)CC(N)=O

bond	radicals formed	enthalpy of homolysis (kJ/mol)
C-C	[N-]=[N+]=C[C]=O + [CH2]C(N)=O	343
C-C	[CH2]C(=O)C=[N+]=[N-] + N[C]=O	350
C-C	[CH]=[N+]=[N-] + NC(=O)C[C]=O	382
C-H	[N-]=[N+]=CC(=O)[CH]C(N)=O + hydrogen atom ([H])	383
C-N	[N-]=[N+]=CC(=O)C[C]=O + amino radical ([NH2])	428
C-H	[N-]=[N+]=[C]C(=O)CC(N)=O + hydrogen atom ([H])	449
N-H	[N-]=[N+]=CC(=O)CC([NH])=O + hydrogen atom ([H])	480